Calculated positions (Å) and forces (kcal/mol/Å, ±0.2), distorted molecules. Atoms in the order of the SMILES, hydrogens last

C#C/C=C/C(=C)c1ccc(C)cc1

Energy above the relaxed shape: 43.8 kcal/mol

atom x y z Fx Fy Fz
C1 -0.224 -2.110 -4.702 0.0 -0.1 0.0
C2 0.005 -1.540 -3.661 0.1 0.2 0.4
C3 0.244 -0.884 -2.422 -0.2 -0.1 -0.3
C4 1.351 -0.157 -2.180 0.0 0.3 -0.7
C5 1.620 0.524 -0.920 0.4 -0.3 0.7
C6 2.751 1.230 -0.756 0.1 -0.2 -0.2
C7 0.617 0.422 0.174 17.9 -29.1 12.0
C8 -0.428 1.338 0.269 -33.8 6.7 25.0
C9 -1.369 1.234 1.287 21.2 -56.6 38.0
C10 -1.280 0.008 2.421 -19.4 201.7 -183.9
C11 -2.296 0.120 3.349 -46.6 -33.0 82.0
C12 -0.253 -0.708 2.127 49.8 -93.8 43.2
C13 0.691 -0.608 1.112 8.6 24.0 -31.4
H14 -0.417 -2.610 -5.618 0.0 0.1 0.0
H15 -0.512 -0.986 -1.653 0.0 -0.2 0.1
H16 2.101 -0.060 -2.957 -0.1 0.1 0.2
H17 2.962 1.740 0.173 0.0 -0.1 -0.1
H18 3.480 1.302 -1.553 -0.3 0.1 0.2
H19 -0.504 2.134 -0.460 -0.9 1.0 -0.3
H20 -2.173 1.956 1.345 -2.2 -1.7 3.3
H21 -3.259 0.530 3.047 7.9 -0.4 -9.3
H22 -2.445 -0.913 3.658 -15.2 -2.4 18.0
H23 -1.956 0.679 4.221 -3.1 0.1 3.2
H24 -0.179 -1.513 2.846 17.6 -16.4 -1.4
H25 1.491 -1.333 1.041 -1.7 0.2 1.5

COC(=O)COCc1ccc(OC)cc1

Energy above the relaxed shape: 148.2 kcal/mol

atom x y z Fx Fy Fz
C1 -4.234 -1.926 -1.140 -71.6 -64.1 -26.3
O2 -3.576 -1.441 -0.087 65.2 88.8 62.4
C3 -2.376 -1.990 0.289 -92.0 165.9 107.4
O4 -2.057 -3.020 0.005 72.9 -177.4 -67.4
C5 -1.769 -1.129 1.469 94.9 -5.4 -35.5
O6 -0.359 -1.691 1.889 -270.4 18.1 203.3
C7 0.541 -1.999 1.133 -23.7 127.8 -312.0
C8 1.086 -0.630 0.695 63.2 50.5 63.6
C9 1.585 0.318 1.772 -6.7 36.9 -156.2
C10 2.050 1.618 1.293 9.5 -54.2 89.0
C11 2.277 1.942 -0.033 -91.9 35.6 -86.4
O12 2.457 3.301 -0.311 26.3 -14.1 -4.9
C13 2.559 3.731 -1.753 69.5 -63.5 84.6
C14 1.575 1.204 -1.074 34.0 -79.9 120.3
C15 1.130 -0.173 -0.564 39.8 107.3 -30.5
H16 -5.176 -1.292 -1.382 47.1 -20.1 5.1
H17 -3.565 -2.174 -1.969 -9.3 9.0 -5.1
H18 -4.590 -2.893 -0.702 -10.2 3.6 -32.1
H19 -2.331 -0.966 2.401 4.5 -12.0 -16.6
H20 -1.355 -0.198 1.051 -26.2 4.9 1.2
H21 1.230 -2.449 1.514 173.7 -134.7 104.0
H22 0.216 -2.409 0.114 12.8 -12.7 29.2
H23 1.282 0.194 2.732 -6.7 -10.5 64.9
H24 2.347 2.316 2.126 -7.2 -10.6 -30.0
H25 1.601 3.855 -2.065 -56.6 7.2 -35.8
H26 3.115 4.583 -1.538 11.9 44.7 -13.1
H27 3.246 3.020 -2.255 -21.8 7.8 -4.7
H28 1.696 1.388 -2.103 -4.7 4.6 -21.2
H29 0.973 -0.802 -1.333 -26.5 -53.6 -56.9

CC(=O)[C@H](O)Cc1ccc(N)cc1

Energy above the relaxed shape: 38.3 kcal/mol

atom x y z Fx Fy Fz
C1 -1.554 -2.071 1.490 86.6 -11.5 99.7
C2 -1.120 -2.142 0.165 -55.8 53.9 -90.8
O3 -0.244 -2.798 -0.279 44.8 -36.2 -12.9
C4 -1.931 -1.191 -0.870 -6.8 -76.7 22.8
O5 -1.413 -1.433 -2.159 13.1 -20.3 9.9
C6 -1.877 0.222 -0.467 33.6 53.4 -64.8
C7 -0.435 0.753 -0.335 6.6 -0.7 77.5
C8 0.067 1.133 0.958 20.2 10.0 -47.2
C9 1.393 1.627 1.162 -105.9 -50.1 -60.6
C10 2.201 1.682 0.105 110.1 14.7 -57.5
N11 3.585 2.154 0.233 -79.6 10.8 -2.7
C12 1.803 1.296 -1.175 -24.3 -9.4 -3.8
C13 0.511 0.777 -1.330 0.7 21.0 -30.0
H14 -0.905 -1.239 1.917 -21.9 -13.7 -6.0
H15 -2.526 -1.923 1.749 -64.3 17.4 1.2
H16 -1.198 -2.946 2.073 -3.9 7.2 -10.4
H17 -3.031 -1.542 -0.699 35.2 7.3 -19.9
H18 -0.693 -2.143 -2.075 -33.3 31.2 5.5
H19 -2.389 0.364 0.439 -18.2 8.1 26.2
H20 -2.396 0.800 -1.320 12.8 -14.5 33.1
H21 -0.574 1.148 1.785 -22.0 -2.2 26.4
H22 1.625 1.855 2.089 34.1 28.7 95.6
H23 4.243 1.850 -0.424 14.7 -15.1 -19.4
H24 3.879 2.109 1.160 19.1 -1.7 32.4
H25 2.458 1.429 -2.047 -6.4 -4.6 13.2
H26 0.090 0.553 -2.286 10.7 -6.7 -17.7

NCC[C@H](C(N)=O)C(=O)O

Energy above the relaxed shape: 8.6 kcal/mol

atom x y z Fx Fy Fz
N1 -1.296 0.930 -1.629 -11.9 -2.0 70.2
C2 -0.938 -0.476 -1.425 41.8 -3.6 -36.4
C3 -0.772 -0.848 0.026 -5.7 5.8 10.0
C4 0.089 0.146 0.875 -7.6 -16.4 -1.4
C5 1.480 0.333 0.274 8.5 -55.3 40.7
N6 1.522 1.220 -0.668 36.1 51.9 -67.8
O7 2.468 -0.362 0.629 -27.9 22.3 -7.6
C8 0.047 -0.390 2.316 42.1 9.5 -49.4
O9 -0.900 -0.231 2.982 -63.1 9.8 39.3
O10 1.099 -1.035 2.730 32.3 -19.5 6.2
H11 -2.146 1.140 -1.062 21.1 -2.5 -16.9
H12 -1.513 1.112 -2.557 -11.5 6.6 -44.8
H13 -1.645 -1.159 -1.907 0.9 -1.1 3.4
H14 0.075 -0.628 -1.967 -35.5 3.0 18.0
H15 -1.764 -0.909 0.500 6.4 3.8 0.4
H16 -0.362 -1.852 0.076 4.4 -1.7 0.8
H17 -0.450 1.087 0.896 2.6 4.2 -0.9
H18 0.679 1.626 -1.089 5.3 -9.3 12.5
H19 2.423 1.376 -1.181 -30.6 -8.9 21.3
H20 1.819 -1.003 2.044 -7.9 3.3 2.4

CC(C)(C)/C=C\CS

Energy above the relaxed shape: 141.8 kcal/mol

atom x y z Fx Fy Fz
C1 0.717 0.414 -1.343 -86.1 126.5 25.9
C2 0.699 0.080 0.078 70.2 -121.7 92.3
C3 2.312 -0.681 0.188 -102.0 -38.7 13.9
C4 0.809 1.096 1.309 8.5 22.1 -94.6
C5 -0.402 -1.094 0.526 425.9 -10.4 -11.5
C6 -1.542 -0.832 0.405 -286.2 -143.3 16.4
C7 -2.445 0.153 0.028 66.4 126.0 -37.1
S8 -3.282 -0.082 -1.507 -50.1 6.9 8.8
H9 0.526 -0.264 -2.148 18.8 -18.8 0.3
H10 1.525 1.191 -1.357 -12.6 -17.8 -31.0
H11 -0.336 1.053 -1.342 53.8 -16.9 -22.1
H12 2.341 -1.206 1.188 13.9 20.7 -23.5
H13 2.975 0.091 -0.035 31.9 24.7 4.7
H14 2.336 -1.447 -0.613 2.2 8.2 9.9
H15 1.064 0.480 2.239 -5.7 33.4 -31.4
H16 1.632 1.858 0.789 -39.8 -34.4 55.7
H17 -0.193 1.622 1.287 28.8 -6.6 20.7
H18 0.444 -1.987 0.733 -86.4 36.1 -2.5
H19 -2.105 -1.889 0.629 5.2 49.8 -7.0
H20 -1.675 1.197 -0.047 -66.6 -52.9 9.9
H21 -3.185 0.188 0.753 -31.7 20.4 30.9
H22 -2.259 -0.415 -2.174 41.5 -13.3 -28.7

NC(=O)CC(=O)OP(=O)(O)O

Energy above the relaxed shape: 14.1 kcal/mol

atom x y z Fx Fy Fz
N1 -0.745 -2.671 0.928 -6.4 -3.2 -1.7
C2 -0.531 -1.559 0.208 23.0 -9.2 17.8
O3 -1.326 -1.184 -0.646 10.4 5.3 4.3
C4 0.823 -0.872 0.600 -126.3 125.1 -156.0
C5 0.408 0.488 1.240 17.6 -21.6 10.6
O6 0.440 0.587 2.430 -4.0 6.4 4.1
O7 -0.007 1.543 0.488 1.2 -9.4 -1.0
P8 0.204 1.778 -1.104 0.4 -0.8 -1.5
O9 1.510 1.314 -1.553 -0.7 -0.5 0.6
O10 -0.057 3.318 -1.226 -0.7 -1.0 0.2
O11 -1.075 1.197 -1.751 0.1 0.5 0.1
H12 -0.139 -2.933 1.681 -0.4 0.0 -0.2
H13 -1.602 -3.175 0.783 -0.3 -1.0 0.9
H14 1.389 -1.374 1.183 85.0 -76.5 90.8
H15 1.263 -0.595 -0.415 0.5 -14.6 31.3
H16 0.767 3.801 -1.321 0.8 0.5 0.0
H17 -1.245 0.271 -1.449 0.0 0.1 -0.1